**Computed conformers (isolated molecules, atoms numbered as in the SMILES, hydrogens last, ±0.1 kcal/mol)**

[N-]=[N+]=NC(=O)c1cccc(CCO)c1

conformer: shape, ΔE (kcal/mol)
1: N2-N3-C4-O5 0°; N3-C4-C6-C7 1°; C9-C10-C11-C12 94°; C10-C11-C12-O13 -63°; C11-C12-O13-H22 64°, 0.00
2: N2-N3-C4-O5 0°; N3-C4-C6-C7 179°; C9-C10-C11-C12 -94°; C10-C11-C12-O13 63°; C11-C12-O13-H22 -63°, 0.05
3: N2-N3-C4-O5 0°; N3-C4-C6-C7 -2°; C9-C10-C11-C12 -81°; C10-C11-C12-O13 -63°; C11-C12-O13-H22 59°, 0.25
4: N2-N3-C4-O5 0°; N3-C4-C6-C7 -1°; C9-C10-C11-C12 -92°; C10-C11-C12-O13 180°; C11-C12-O13-H22 179°, 0.94
5: N2-N3-C4-O5 0°; N3-C4-C6-C7 180°; C9-C10-C11-C12 -88°; C10-C11-C12-O13 179°; C11-C12-O13-H22 180°, 0.97

CCO[C@]1(C(=O)OC)OC[C@H](B(O)OC)CS1

1: C1-C2-O3-C4 -175°; C2-O3-C4-C5 59°; O3-C4-C5-O6 -126°; C4-C5-O7-C8 177°; C10-C11-B12-O13 -45°; hydrogen bond O13-H···O9 2.14 Å, 0.00
2: C1-C2-O3-C4 -179°; C2-O3-C4-C5 66°; O3-C4-C5-O6 17°; C4-C5-O7-C8 -175°; C10-C11-B12-O13 -168°, 0.38
3: C1-C2-O3-C4 -172°; C2-O3-C4-C5 67°; O3-C4-C5-O6 16°; C4-C5-O7-C8 -175°; C10-C11-B12-O13 -155°, 0.95
4: C1-C2-O3-C4 178°; C2-O3-C4-C5 59°; O3-C4-C5-O6 -122°; C4-C5-O7-C8 179°; C10-C11-B12-O13 -170°; O3 on C4 axial; C5 on C4 equatorial; B12 on C11 equatorial, 1.02
5: C1-C2-O3-C4 -179°; C2-O3-C4-C5 60°; O3-C4-C5-O6 -123°; C4-C5-O7-C8 178°; C10-C11-B12-O13 -143°, 2.17

CCO[C@]1(C(=O)OC)OC[C@@H](B(O)OC)CS1

1: C1-C2-O3-C4 179°; C2-O3-C4-C5 65°; O3-C4-C5-O6 18°; C4-C5-O7-C8 -177°; C10-C11-B12-O13 160°; O3 on C4 axial; C5 on C4 equatorial; B12 on C11 axial, 0.00
2: C1-C2-O3-C4 -171°; C2-O3-C4-C5 67°; O3-C4-C5-O6 15°; C4-C5-O7-C8 -175°; C10-C11-B12-O13 153°, 0.74
3: C1-C2-O3-C4 124°; C2-O3-C4-C5 60°; O3-C4-C5-O6 -156°; C4-C5-O7-C8 173°; C10-C11-B12-O13 -30°, 1.36
4: C1-C2-O3-C4 -107°; C2-O3-C4-C5 175°; O3-C4-C5-O6 -161°; C4-C5-O7-C8 175°; C10-C11-B12-O13 97°; O3 on C4 equatorial; C5 on C4 axial; B12 on C11 equatorial, 2.67
5: C1-C2-O3-C4 -179°; C2-O3-C4-C5 62°; O3-C4-C5-O6 57°; C4-C5-O7-C8 -179°; C10-C11-B12-O13 -28°, 3.16

COC(C)(F)OC

1: C1-O2-C3-C4 -58°; O2-C3-O6-C7 -51°, 0.00
2: C1-O2-C3-C4 -62°; O2-C3-O6-C7 55°, 0.74
3: C1-O2-C3-C4 -57°; O2-C3-O6-C7 -178°, 3.46
4: C1-O2-C3-C4 54°; O2-C3-O6-C7 -57°, 3.77

C[Si](C)(C)CC(=O)OCC=O

1: C1-Si2-C5-C6 -69°; Si2-C5-C6-O7 -92°; C5-C6-O8-C9 -173°; C6-O8-C9-C10 74°; O8-C9-C10-O11 2°, 0.00
2: C1-Si2-C5-C6 -61°; Si2-C5-C6-O7 83°; C5-C6-O8-C9 179°; C6-O8-C9-C10 -69°; O8-C9-C10-O11 179°, 1.50
3: C1-Si2-C5-C6 53°; Si2-C5-C6-O7 -89°; C5-C6-O8-C9 -179°; C6-O8-C9-C10 68°; O8-C9-C10-O11 -176°, 1.51
4: C1-Si2-C5-C6 60°; Si2-C5-C6-O7 -84°; C5-C6-O8-C9 178°; C6-O8-C9-C10 -76°; O8-C9-C10-O11 0°, 1.70
5: C1-Si2-C5-C6 -66°; Si2-C5-C6-O7 83°; C5-C6-O8-C9 176°; C6-O8-C9-C10 -168°; O8-C9-C10-O11 -167°, 2.38

CC(C)(C)c1cc(/C=N/c2cnno2)ns1

1: C1-C2-C5-C6 0°; C6-C7-C8-N9 0°; C8-N9-C10-C11 -180°, 0.00
2: C1-C2-C5-C6 15°; C6-C7-C8-N9 1°; C8-N9-C10-C11 -179°, 0.03
3: C1-C2-C5-C6 -95°; C6-C7-C8-N9 0°; C8-N9-C10-C11 -180°, 0.07
4: C1-C2-C5-C6 -134°; C6-C7-C8-N9 0°; C8-N9-C10-C11 -38°, 1.61
5: C1-C2-C5-C6 -119°; C6-C7-C8-N9 180°; C8-N9-C10-C11 179°, 4.09